Geometry and vibrations, computed (isolated molecules, Å, at the energy minimum):

C=C[C@H](C[C@H](C=C)P(C)C)c1ccccc1, C15H21P:

Harmonic vibrations (cm^-1): 25, 38, 45, 59, 82, 95, 102, 134, 179, 193, 197, 209, 216, 243, 259, 295, 304, 339, 355, 385, 412, 472, 512, 550, 582, 628, 634, 683, 691, 713, 726, 765, 790, 809, 830, 861, 877, 894, 916, 927, 932, 935, 965, 970, 984, 989, 1005, 1006, 1019, 1024, 1029, 1050, 1084, 1100, 1109, 1165, 1171, 1187, 1199, 1224, 1243, 1289, 1298, 1314, 1321, 1328, 1330, 1340, 1352, 1375, 1384, 1455, 1458, 1465, 1468, 1475, 1484, 1487, 1492, 1530, 1632, 1650, 1682, 1687, 3017, 3021, 3023, 3023, 3030, 3080, 3108, 3110, 3129, 3129, 3135, 3140, 3142, 3156, 3169, 3173, 3185, 3193, 3205, 3232, 3240
Zero-point energy: 834 kJ/mol
Entropy at 298.15 K (vibrations below 60 cm^-1 counted as 60): 569.2 J/(mol K)
Rotational constants (GHz): 0.568, 0.337, 0.297

37
C15H21P
C -3.089 -1.126 -0.781
C 1.040 -0.717 0.687
C -2.126 -0.077 -2.718
C -0.298 1.191 2.962
H -0.191 3.376 1.109
H 1.528 3.787 0.947
H 1.360 -3.120 1.633
H 2.625 2.325 -2.204
H 0.339 -1.001 1.475
C -1.820 -1.487 -0.346
P 1.264 1.667 2.112
C 1.000 0.800 0.483
C 2.049 1.249 -0.484
H 2.038 -1.004 1.030
C -3.246 -0.417 -1.969
H 0.013 1.094 0.108
H 3.063 0.925 -0.268
H -4.233 -0.138 -2.308
C 0.696 -1.502 -0.582
C -0.688 -1.141 -1.086
C 0.778 3.366 1.613
H 0.821 2.354 -1.792
C 0.809 -2.993 -0.408
C 1.132 -3.639 0.712
H 1.181 -4.718 0.731
H -2.239 0.469 -3.644
H -1.161 1.271 2.298
H -1.704 -2.050 0.572
H 0.720 3.993 2.502
H 0.586 -3.572 -1.298
H -3.956 -1.402 -0.197
H 0.016 -0.164 -2.856
C -0.856 -0.438 -2.277
H 1.405 -1.209 -1.364
H -0.235 0.175 3.348
C 1.821 2.016 -1.551
H -0.443 1.858 3.811

CC[C@@](N)(C#N)Cc1ccc(OC)cc1, C12H16N2O:

Harmonic vibrations (cm^-1): 39, 47, 66, 98, 107, 145, 156, 183, 223, 240, 254, 267, 311, 334, 351, 369, 406, 426, 441, 460, 529, 554, 578, 643, 646, 695, 739, 771, 795, 829, 843, 853, 887, 909, 958, 978, 980, 1001, 1032, 1042, 1082, 1092, 1126, 1154, 1183, 1200, 1213, 1222, 1240, 1251, 1290, 1292, 1331, 1339, 1362, 1368, 1387, 1422, 1456, 1475, 1480, 1486, 1507, 1510, 1518, 1519, 1556, 1628, 1660, 1666, 2269, 3023, 3042, 3046, 3051, 3092, 3093, 3105, 3122, 3124, 3159, 3177, 3184, 3206, 3222, 3498, 3584
Zero-point energy: 689 kJ/mol
Entropy at 298.15 K (vibrations below 60 cm^-1 counted as 60): 513.3 J/(mol K)
Rotational constants (GHz): 1.544, 0.285, 0.263

31
C12H16N2O
C -0.957 1.239 0.262
H -2.819 1.492 2.156
H -1.552 1.645 -0.557
C 4.335 -1.021 -2.751
C 2.775 0.533 0.128
C -1.771 0.116 0.934
C 1.793 -0.206 -1.945
H 1.437 1.411 1.541
H -4.219 -1.159 1.504
C 1.532 0.955 0.563
C -3.981 -0.324 2.163
H -3.511 -0.715 3.064
H 3.752 -1.938 -2.843
H -3.623 1.142 0.627
H -0.315 0.096 -2.130
C 0.548 0.225 -1.490
N -2.352 -1.734 -0.864
H -1.474 -1.221 2.452
H 4.048 -0.327 -3.543
H -4.917 0.142 2.463
H -0.842 2.020 1.014
H 3.656 0.650 0.743
H -0.102 -0.770 1.697
H 5.391 -1.254 -2.838
N -0.995 -0.433 2.037
C -3.089 0.692 1.466
H 1.870 -0.653 -2.924
C 2.911 -0.054 -1.132
C 0.393 0.807 -0.236
C -2.091 -0.917 -0.086
O 4.170 -0.435 -1.474

O=CCSCF, C3H5FOS:

Harmonic vibrations (cm^-1): 68, 98, 123, 250, 314, 403, 490, 696, 757, 869, 936, 1018, 1038, 1056, 1192, 1234, 1279, 1366, 1415, 1459, 1482, 1770, 2955, 3076, 3080, 3147, 3155
Zero-point energy: 208 kJ/mol
Entropy at 298.15 K (vibrations below 60 cm^-1 counted as 60): 352.6 J/(mol K)
Rotational constants (GHz): 4.133, 2.040, 1.594

11
C3H5FOS
C 0.514 0.507 1.431
H -0.063 0.366 2.360
H -0.856 1.960 0.634
C -0.239 1.131 0.293
F 0.278 -0.666 -2.288
S -1.392 -0.123 -0.332
H 0.431 1.454 -0.499
H -0.744 -2.128 -1.355
C -0.213 -1.208 -1.118
H 0.633 -1.404 -0.462
O 1.651 0.111 1.334

CC(=O)CC[C@@H](C=O)N(C)C, C8H15NO2:

Harmonic vibrations (cm^-1): 29, 42, 74, 83, 98, 118, 184, 210, 242, 248, 265, 294, 310, 386, 415, 457, 468, 532, 609, 640, 768, 773, 856, 887, 930, 966, 1016, 1043, 1074, 1076, 1113, 1123, 1136, 1186, 1197, 1208, 1223, 1268, 1318, 1346, 1370, 1380, 1389, 1407, 1415, 1449, 1461, 1474, 1476, 1476, 1486, 1487, 1500, 1512, 1526, 1767, 1775, 2948, 2969, 2973, 3027, 3034, 3046, 3059, 3072, 3078, 3078, 3110, 3115, 3117, 3130, 3164
Zero-point energy: 589 kJ/mol
Entropy at 298.15 K (vibrations below 60 cm^-1 counted as 60): 477.8 J/(mol K)
Rotational constants (GHz): 1.559, 0.719, 0.559

26
C8H15NO2
H -1.640 -2.317 3.409
H 1.095 -0.239 0.575
N 1.406 1.379 -0.642
C 1.510 -0.896 -1.368
C -1.737 -2.445 2.335
H 2.606 -0.766 -1.393
H 0.129 2.571 0.590
H -2.353 -1.372 -0.155
C -1.227 -1.221 1.621
C -0.718 -0.014 -0.558
H 1.767 3.187 0.317
C 1.001 1.993 -1.896
C 0.803 0.068 -0.435
H 1.619 2.871 -2.076
H -0.996 -0.021 -1.612
H -2.782 -2.617 2.075
C 1.182 2.282 0.473
H -1.179 -3.324 2.013
H 1.150 1.297 -2.722
H -1.155 0.872 -0.098
C -1.298 -1.251 0.110
H -0.051 2.310 -1.900
O -0.795 -0.263 2.226
O 0.961 -1.735 -2.041
H -0.806 -2.159 -0.247
H 1.507 1.810 1.398

S[C@@H]1O[C@@H]1Oc1ccccc1, C8H8O2S:

Harmonic vibrations (cm^-1): 53, 54, 104, 172, 247, 259, 335, 382, 419, 465, 514, 586, 626, 628, 698, 704, 766, 785, 838, 840, 911, 920, 982, 994, 1001, 1018, 1045, 1057, 1103, 1146, 1170, 1176, 1194, 1258, 1301, 1325, 1357, 1360, 1462, 1494, 1534, 1642, 1652, 2714, 3140, 3160, 3187, 3195, 3206, 3212, 3216
Zero-point energy: 374 kJ/mol
Entropy at 298.15 K (vibrations below 60 cm^-1 counted as 60): 412.4 J/(mol K)
Rotational constants (GHz): 2.808, 0.484, 0.430

19
C8H8O2S
C -0.523 -0.887 0.717
O 0.844 0.567 -0.670
H -0.955 2.318 -0.294
C -1.684 -1.034 1.475
H 2.196 -0.349 0.595
H 1.467 0.804 -2.896
H -3.032 2.039 1.041
O 1.925 -1.501 -1.163
H -1.879 -1.979 1.961
H 3.886 -0.691 -1.307
C -2.588 0.012 1.598
C 1.906 -0.276 -0.448
C -2.333 1.220 0.954
H 0.159 -1.716 0.597
H -3.486 -0.112 2.185
C -0.278 0.331 0.097
S 2.701 0.333 -3.110
C 2.852 -0.463 -1.535
C -1.177 1.386 0.205

S[C@@H]1O[C@H]1Oc1ccccc1, C8H8O2S:

Harmonic vibrations (cm^-1): 43, 71, 92, 188, 206, 241, 312, 342, 418, 419, 514, 576, 605, 633, 703, 767, 771, 814, 840, 853, 877, 912, 981, 994, 1000, 1018, 1046, 1097, 1102, 1154, 1155, 1172, 1195, 1258, 1276, 1325, 1332, 1360, 1472, 1494, 1534, 1642, 1653, 2707, 3138, 3176, 3187, 3194, 3206, 3211, 3215
Zero-point energy: 374 kJ/mol
Entropy at 298.15 K (vibrations below 60 cm^-1 counted as 60): 415.1 J/(mol K)
Rotational constants (GHz): 3.577, 0.410, 0.383

19
C8H8O2S
C 0.129 0.180 -3.187
H 2.230 -1.264 -0.936
H -0.935 0.320 5.276
C 1.392 -0.712 -1.335
H 1.950 -0.945 -3.384
O -0.668 1.048 2.208
C 0.458 -0.177 -0.455
C -0.793 0.712 -2.296
C -0.387 -0.247 1.714
C -0.131 0.061 3.109
H 0.893 0.251 3.400
C 1.225 -0.529 -2.699
S -1.189 -0.620 4.359
H -1.641 1.272 -2.663
C -0.634 0.545 -0.922
O 0.699 -0.388 0.886
H -1.337 0.991 -0.233
H 0.000 0.318 -4.250
H -1.261 -0.814 1.410